Reaction energies, computed (isolated molecules, 298.15 K, ±3 kJ/mol):

reaction: type, reaction enthalpy (kJ/mol)
NC(=O)c1nc2ccc([N+](=O)[O-])cc2[nH]1 + ClCl (chlorine) ⇌ NC(=O)c1nc2c(Cl)cc([N+](=O)[O-])cc2[nH]1 + Cl (hydrogen chloride): chlorination of the aromatic ring, -113.0
NC(=O)c1nc2ccc([N+](=O)[O-])cc2[nH]1 + O[N+](=O)[O-] (nitric acid) ⇌ NC(=O)c1nc2cc([N+](=O)[O-])c([N+](=O)[O-])cc2[nH]1 + O (water): nitration of the aromatic ring with nitric acid, -78.7
[N-]=[N+]=NCCc1ccc(F)cc1 + ClCl (chlorine) ⇌ [N-]=[N+]=NCCc1ccc(F)c(Cl)c1 + Cl (hydrogen chloride): chlorination of the aromatic ring, -111.7
[N-]=[N+]=NCCc1ccc(F)cc1 + [H][H] (hydrogen) ⇌ NCCc1ccc(F)cc1 + N#N (nitrogen): reduction of the azide with hydrogen, -319.0
Clc1ccc(-c2ccccc2)s1 + ClCl (chlorine) ⇌ Clc1ccc(-c2ccc(Cl)s2)cc1 + Cl (hydrogen chloride): chlorination of the aromatic ring, -122.1
Clc1ccc(-c2ccccc2)s1 + ClCl (chlorine) ⇌ Clc1cc(-c2ccccc2)sc1Cl + Cl (hydrogen chloride): chlorination of the aromatic ring, -114.4
COC(=O)c1ncc(SC)cn1 + OO (hydrogen peroxide) ⇌ COC(=O)c1ncc(S(C)=O)cn1 + O (water): oxidation of the sulfur atom with hydrogen peroxide, -199.5
COC(=O)c1ncc(SC)cn1 + ClCl (chlorine) ⇌ COC(=O)c1ncc(SCCl)cn1 + Cl (hydrogen chloride): chlorination of a saturated carbon, -106.6
CC(C)c1cc(-c2ccccc2)n[nH]1 + C (methane) ⇌ CC (ethane) + CCc1cc(-c2ccccc2)n[nH]1: exchange of groups with methane, 17.4
CC(C)c1cc(-c2ccccc2)n[nH]1 + ClCl (chlorine) ⇌ CC(C)c1cc(-c2ccccc2Cl)n[nH]1 + Cl (hydrogen chloride): chlorination of the aromatic ring, -115.3
NCC(=O)CC(O)c1ccccc1 ⇌ NCC(=O)C=Cc1ccccc1 + O (water): loss of water, 32.5
NCC(=O)CC(O)c1ccccc1 + C (methane) ⇌ CC(=O)CC(O)c1ccccc1 + CN (methylamine): exchange of groups with methane, 19.2